## Conformers of CCO[C@@]1(NC)CCNC1, computed (isolated molecules, atoms numbered as in the SMILES, hydrogens last, machine-learned potential, ±0.4 kJ/mol)

conformer  shape                                                  relative energy (kJ/mol)
1          C1-C2-O3-C4 177°; C2-O3-C4-N5 -62°; O3-C4-N5-C6 -45°   0.00
2          C1-C2-O3-C4 -170°; C2-O3-C4-N5 -55°; O3-C4-N5-C6 -54°  1.40
3          C1-C2-O3-C4 -163°; C2-O3-C4-N5 61°; O3-C4-N5-C6 67°    5.85
4          C1-C2-O3-C4 164°; C2-O3-C4-N5 -64°; O3-C4-N5-C6 -68°   8.08
5          C1-C2-O3-C4 -174°; C2-O3-C4-N5 -58°; O3-C4-N5-C6 -64°  11.36